**Bond lengths and angles, computed (isolated molecules, atoms numbered as in the SMILES, hydrogens last)**

Oc1cncc(C(F)(F)F)c1:

bond: length (Å)
- O1-C2: 1.357
- C2:C3: 1.393
- C3:N4: 1.332
- N4:C5: 1.332
- C5:C6: 1.392
- C6-C7: 1.500
- C7-F8: 1.336
- C7-F9: 1.340
- C7-F10: 1.336
- C6:C11: 1.385
- C11:C2: 1.387

angle: value (degrees)
- O1-C2-C3: 123.0
- O1-C2-C11: 118.2
- C3-C2-C11: 118.8
- C2-C3-N4: 123.4
- C3-N4-C5: 117.8
- N4-C5-C6: 122.5
- C5-C6-C7: 119.9
- C5-C6-C11: 119.8
- C7-C6-C11: 120.2
- C6-C7-F8: 111.8
- C6-C7-F9: 111.5
- C6-C7-F10: 111.7
- F8-C7-F9: 107.0
- F8-C7-F10: 107.6

Sc1cncc(Cc2ccccc2)c1:

bond: length (Å)
- S1-C2: 1.760
- C2:C3: 1.398
- C3:N4: 1.328
- N4:C5: 1.336
- C5:C6: 1.391
- C6-C7: 1.508
- C7-C8: 1.508
- C8:C9: 1.392
- C9:C10: 1.393
- C10:C11: 1.389
- C11:C12: 1.393
- C12:C13: 1.388
- C6:C14: 1.392
- C14:C2: 1.389
- C13:C8: 1.396

angle: value (degrees)
- S1-C2-C3: 122.6
- S1-C2-C14: 119.2
- C3-C2-C14: 118.2
- C2-C3-N4: 123.3
- C3-N4-C5: 117.7
- N4-C5-C6: 123.9
- C5-C6-C7: 121.2
- C5-C6-C14: 117.7
- C7-C6-C14: 121.1
- C6-C7-C8: 112.8
- C7-C8-C9: 121.0
- C7-C8-C13: 120.2
- C9-C8-C13: 118.8
- C8-C9-C10: 120.7

c1ccc(-c2cncc(C3CC3)c2)cc1:

bond: length (Å)
- C1:C2: 1.391
- C2:C3: 1.389
- C3:C4: 1.397
- C4-C5: 1.477
- C5:C6: 1.398
- C6:N7: 1.332
- N7:C8: 1.334
- C8:C9: 1.395
- C9-C10: 1.481
- C10-C11: 1.509
- C11-C12: 1.497
- C9:C13: 1.392
- C4:C14: 1.397
- C14:C15: 1.389
- C15:C1: 1.391
- C13:C5: 1.392
- C12-C10: 1.508

angle: value (degrees)
- C2-C1-C15: 119.6
- C1-C2-C3: 120.2
- C2-C3-C4: 120.7
- C3-C4-C5: 120.6
- C3-C4-C14: 118.7
- C5-C4-C14: 120.7
- C4-C5-C6: 121.0
- C4-C5-C13: 121.6
- C6-C5-C13: 117.4
- C5-C6-N7: 123.8
- C6-N7-C8: 117.4
- N7-C8-C9: 124.3
- C8-C9-C10: 119.9
- C8-C9-C13: 117.1